# Reaction thermochemistry (computed, gas phase, 298.15 K, ±3 kJ/mol)

reaction                                                               type                                             heat of reaction (kJ/mol)
CC(=O)CC(C)(C)Cl + C → CC(C)(C)Cl + CC(C)=O                            exchange of groups with methane                  5
CC(C)(C)OC(O)c1ccccc1O + ClCl → CC(C)(C)OC(O)(Cl)c1ccccc1O + Cl        chlorination of a saturated carbon               -126
N#CCOc1cccc(C(=O)O)c1 + C → CC#N + COc1cccc(C(=O)O)c1                  exchange of groups with methane                  -12
CC(=O)OC1CN1CC(=O)O + ClCl → CC(=O)OC1C(Cl)N1CC(=O)O + Cl              chlorination of a saturated carbon               -112
CC(=O)Nc1oc(C)cc1C=O + [H][H] → CC(=O)Nc1oc(C)cc1CO                    hydrogenation of the C=O bond                    -45
SC1CC(Oc2ccon2)C1 + O[N+](=O)[O-] → O=[N+]([O-])c1conc1OC1CC(S)C1 + O  nitration of the aromatic ring with nitric acid  -91
N#CCCN=C[SiH3] + C → CCC#N + CN=C[SiH3]                                exchange of groups with methane                  26
O=C(CB(O)O)OC(=O)Cc1ccco1 + C → CC(=O)OC(=O)CB(O)O + Cc1ccco1          exchange of groups with methane                  7